Reaction enthalpies from bond strengths (calculated, gas phase, 298.15 K, bond dissociation enthalpies in kJ/mol, ±2 kJ/mol):

COCC(=O)CC(C)(C)C + [H][H] (hydrogen) → CC(C)(C)CC(=O)CO + C (methane); broken O-C in COCC(=O)CC(C)(C)C 345.4, H-H in [H][H] (hydrogen) 435.4; formed O-H in CC(C)(C)CC(=O)CO 451.1, C-H in C (methane) 438.0; ΔH 780.8 - 889.1 = -108.3 kJ/mol

COCC(=O)CC(C)C + OO (hydrogen peroxide) → CC(C)CC(=O)O + COCO; broken C-C in COCC(=O)CC(C)C 329.6, O-O in OO (hydrogen peroxide) 209.5; formed C-O in CC(C)CC(=O)O 457.6, C-O in COCO 408.7; ΔH 539.1 - 866.3 = -327.2 kJ/mol

COCC(=O)CC(F)(F)F + CCl (chloromethane) → CCC(F)(F)F + COCC(=O)Cl; broken C-C in COCC(=O)CC(F)(F)F 348.7, C-Cl in CCl (chloromethane) 349.7; formed C-C in CCC(F)(F)F 392.8, C-Cl in COCC(=O)Cl 351.4; ΔH 698.4 - 744.2 = -45.8 kJ/mol